Computed enthalpies of homolysis (gas phase, 298.15 K, ±2 kJ/mol):

**C1=CC(Oc2ccccc2)CC1**

bond: radicals formed, enthalpy of homolysis (kJ/mol)
- C-O: [CH]1C=CCC1 + [O]c1ccccc1 (phenoxy radical), 222
- C-O: [O]C1C=CCC1 + [c]1ccccc1 (phenyl radical), 426
- C-H: [C]1=CC(Oc2ccccc2)CC1 + [H] (hydrogen atom), 476
- C-H: [C]1=CCCC1Oc1ccccc1 + [H] (hydrogen atom), 479
- C-H: C1=C[C](Oc2ccccc2)CC1 + [H] (hydrogen atom), 353
- C-H: [c]1ccccc1OC1C=CCC1 + [H] (hydrogen atom), 469
- C-H: [c]1cccc(OC2C=CCC2)c1 + [H] (hydrogen atom), 470
- C-H: [c]1ccc(OC2C=CCC2)cc1 + [H] (hydrogen atom), 476
- C-H: [CH]1CC=CC1Oc1ccccc1 + [H] (hydrogen atom), 412
- C-H: [CH]1C=CC(Oc2ccccc2)C1 + [H] (hydrogen atom), 356

**C1=CC(c2ccco2)CC1**

- C-C: [CH]1C=CCC1 + [c]1ccco1, 404
- C-H: [C]1=CC(c2ccco2)CC1 + [H] (hydrogen atom), 476
- C-H: [C]1=CCCC1c1ccco1 + [H] (hydrogen atom), 479
- C-H: C1=C[C](c2ccco2)CC1 + [H] (hydrogen atom), 311
- C-H: [c]1ccoc1C1C=CCC1 + [H] (hydrogen atom), 502
- C-H: [c]1coc(C2C=CCC2)c1 + [H] (hydrogen atom), 501
- C-H: [c]1ccc(C2C=CCC2)o1 + [H] (hydrogen atom), 500
- C-H: [CH]1CC=CC1c1ccco1 + [H] (hydrogen atom), 410
- C-H: [CH]1C=CC(c2ccco2)C1 + [H] (hydrogen atom), 355

**C1=CC(c2cccs2)CC1**

- C-C: [CH]1C=CCC1 + [c]1cccs1, 387
- C-H: [C]1=CC(c2cccs2)CC1 + [H] (hydrogen atom), 476
- C-H: [C]1=CCCC1c1cccs1 + [H] (hydrogen atom), 479
- C-H: C1=C[C](c2cccs2)CC1 + [H] (hydrogen atom), 308
- C-H: [c]1ccsc1C1C=CCC1 + [H] (hydrogen atom), 482
- C-H: [c]1csc(C2C=CCC2)c1 + [H] (hydrogen atom), 481
- C-H: [c]1ccc(C2C=CCC2)s1 + [H] (hydrogen atom), 491
- C-H: [CH]1CC=CC1c1cccs1 + [H] (hydrogen atom), 407
- C-H: [CH]1C=CC(c2cccs2)C1 + [H] (hydrogen atom), 354

**C1=CCCC1**

- C-H: [C]1=CCCC1 + [H] (hydrogen atom), 476
- C-H: [CH]1C=CCC1 + [H] (hydrogen atom), 352
- C-H: [CH]1CC=CC1 + [H] (hydrogen atom), 404

**C=C(C)C1=CCCC1**

- C-C: C=[C]C1=CCCC1 + [CH3] (methyl radical), 388
- C-C: C=[C]C + [C]1=CCCC1, 493
- C-H: [CH]=C(C)C1=CCCC1 + [H] (hydrogen atom), 469
- C-H: [CH2]C(=C)C1=CCCC1 + [H] (hydrogen atom), 380
- C-H: C=C(C)C1=[C]CCC1 + [H] (hydrogen atom), 475
- C-H: C=C(C)C1=C[CH]CC1 + [H] (hydrogen atom), 333
- C-H: C=C(C)C1=CC[CH]C1 + [H] (hydrogen atom), 405
- C-H: C=C(C)C1=CCC[CH]1 + [H] (hydrogen atom), 366

**C=C(C)C1CCC=C1SC**

- C-C: C=[C]C1CCC=C1SC + [CH3] (methyl radical), 421
- C-C: C=[C]C + CSC1=CCC[CH]1, 358
- C-S: C=C(C)C1[C]=CCC1 + C[S], 382
- C-S: C=C(C)C1CCC=C1[S] + [CH3] (methyl radical), 282
- C-H: [CH]=C(C)C1CCC=C1SC + [H] (hydrogen atom), 470
- C-H: [CH2]C(=C)C1CCC=C1SC + [H] (hydrogen atom), 373
- C-H: C=C(C)[C]1CCC=C1SC + [H] (hydrogen atom), 339
- C-H: C=C(C)C1[CH]CC=C1SC + [H] (hydrogen atom), 405
- C-H: C=C(C)C1C[CH]C=C1SC + [H] (hydrogen atom), 348
- C-H: C=C(C)C1CC[C]=C1SC + [H] (hydrogen atom), 477
- C-H: [CH2]SC1=CCCC1C(=C)C + [H] (hydrogen atom), 397